## Reaction energies (calculated, isolated molecules, 298.15 K, ±0.6 kcal/mol)

reaction	type	ΔH (kcal/mol)	ΔG (kcal/mol)	log10 K
CC(=O)C1C=COC=C1 + ClCl -> CC(=O)C1(Cl)C=COC=C1 + Cl	chlorination of a saturated carbon	-31.8	-30.8	22.6
CC(=O)C1C=COC=C1 + O -> CC(=O)C1C=COC(O)C1	addition of water to the C=C bond	-15.5	-3.1	2.3